**Electron affinities of radicals, computed (gas phase, 298.15 K, from a machine-learned potential, ±0.02 eV)**

radical: anion, electron affinity (eV)
CS(=O)(=O)CC#CC[NH]: CS(=O)(=O)CC#CC[NH-], 1.627
[CH2]C(=O)NCC#CCSC: [CH2-]C(=O)NCC#CCSC, 1.837
[CH2]C(=O)CC#CCSC: [CH2-]C(=O)CC#CCSC, 2.169
CS(=O)(=O)[CH]C#CCc1ccccc1: CS(=O)(=O)[CH-]C#CCc1ccccc1, 2.374
CS(=O)(=O)[CH]C#CCN: CS(=O)(=O)[CH-]C#CCN, 2.387
CS(=O)(=O)[CH]C#CCCO: CS(=O)(=O)[CH-]C#CCCO, 2.425
[CH2]S(=O)(=O)CC#CCc1ccccc1: [CH2-]S(=O)(=O)CC#CCc1ccccc1, 2.427
[CH2]S(=O)(=O)CC#CCN: [CH2-]S(=O)(=O)CC#CCN, 2.470
[CH2]S(=O)(=O)CC#CCF: [CH2-]S(=O)(=O)CC#CCF, 2.559
[CH2]S(=O)(=O)CC#CCCO: [CH2-]S(=O)(=O)CC#CCCO, 2.654
CS(=O)(=O)CC#CCC[O]: CS(=O)(=O)CC#CCC[O-], 2.697
CS(=O)(=O)[CH]C#CCF: CS(=O)(=O)[CH-]C#CCF, 2.704
[CH2]S(=O)(=O)CC#CCS(C)(=O)=O: [CH2-]S(=O)(=O)CC#CCS(C)(=O)=O, 2.742
CS(=O)(=O)[CH]C#CCS(C)(=O)=O: CS(=O)(=O)[CH-]C#CCS(C)(=O)=O, 2.835
CSCC#CC[N]C(C)=O: CSCC#CC[N-]C(C)=O, 2.985